Calculated vibrations (isolated molecules, harmonic)

C=C/N=C/C=C\Oc1ccccc1, C11H11NO:

Frequencies (harmonic, cm-1): 25, 42, 80, 88, 141, 190, 206, 229, 282, 395, 419, 457, 495, 498, 514, 578, 622, 703, 715, 723, 769, 807, 841, 862, 914, 917, 953, 972, 973, 982, 1002, 1008, 1017, 1040, 1053, 1098, 1167, 1172, 1187, 1211, 1245, 1280, 1324, 1326, 1351, 1353, 1423, 1451, 1492, 1530, 1629, 1641, 1645, 1666, 1703, 3056, 3091, 3166, 3179, 3187, 3194, 3204, 3210, 3216, 3220, 3265
Zero-point energy: 120.6 kcal/mol
Entropy at 298.15 K (vibrations below 60 cm^-1 counted as 60): 455.8 J/(mol K)
Rotational constants (GHz): 2.839, 0.266, 0.255

C=C/N=C\C=C\Oc1ccccc1, C11H11NO:

Frequencies (harmonic, cm-1): 23, 46, 47, 57, 135, 156, 236, 250, 298, 398, 412, 419, 473, 502, 514, 624, 652, 690, 707, 742, 788, 820, 844, 850, 921, 924, 933, 935, 980, 984, 985, 1006, 1020, 1042, 1091, 1134, 1154, 1173, 1182, 1190, 1246, 1291, 1317, 1345, 1348, 1364, 1419, 1452, 1489, 1528, 1631, 1641, 1644, 1661, 1681, 3103, 3128, 3163, 3188, 3196, 3200, 3204, 3210, 3216, 3224, 3262
Zero-point energy: 120.8 kcal/mol
Entropy at 298.15 K (vibrations below 60 cm^-1 counted as 60): 461.4 J/(mol K)
Rotational constants (GHz): 1.278, 0.417, 0.354

O[C@@H]1C[N@]1Oc1ccccc1, C8H9NO2:

Frequencies (harmonic, cm-1): 34, 45, 157, 202, 293, 321, 372, 392, 416, 466, 512, 613, 620, 641, 701, 740, 763, 789, 829, 836, 906, 925, 979, 998, 1016, 1021, 1045, 1078, 1099, 1102, 1139, 1164, 1171, 1186, 1251, 1265, 1331, 1347, 1351, 1443, 1491, 1494, 1526, 1643, 1648, 3141, 3185, 3192, 3198, 3203, 3212, 3239, 3242, 3768
Zero-point energy: 99.7 kcal/mol
Entropy at 298.15 K (vibrations below 60 cm^-1 counted as 60): 400.0 J/(mol K)
Rotational constants (GHz): 2.874, 0.655, 0.623

CP(C)c1cnnc(S(=O)(=O)c2cn(CNCO)nn2)c1, C10H15N6O3PS:

Frequencies (harmonic, cm-1): 13, 14, 18, 25, 44, 62, 93, 95, 120, 131, 151, 192, 198, 200, 222, 241, 252, 268, 276, 289, 321, 343, 349, 374, 375, 406, 432, 472, 492, 550, 573, 583, 648, 666, 680, 698, 710, 725, 732, 763, 786, 829, 838, 855, 886, 911, 932, 934, 964, 971, 996, 1018, 1031, 1052, 1062, 1097, 1120, 1128, 1129, 1154, 1176, 1195, 1216, 1250, 1268, 1282, 1319, 1325, 1336, 1349, 1359, 1393, 1397, 1405, 1444, 1452, 1467, 1471, 1477, 1480, 1485, 1494, 1508, 1542, 1544, 1546, 1598, 3029, 3033, 3036, 3078, 3108, 3123, 3127, 3132, 3136, 3172, 3200, 3202, 3289, 3554, 3822
Zero-point energy: 170.6 kcal/mol
Entropy at 298.15 K (vibrations below 60 cm^-1 counted as 60): 640.6 J/(mol K)
Rotational constants (GHz): 0.459, 0.136, 0.123

NC[C@@H](CS)CC(=O)O, C5H11NO2S:

Frequencies (harmonic, cm-1): 69, 96, 124, 156, 196, 241, 288, 313, 335, 349, 407, 450, 587, 597, 733, 747, 808, 838, 891, 899, 938, 974, 992, 1014, 1064, 1097, 1134, 1178, 1200, 1236, 1284, 1318, 1323, 1352, 1376, 1397, 1424, 1480, 1483, 1488, 1513, 1660, 1809, 2685, 3015, 3043, 3049, 3052, 3088, 3101, 3134, 3261, 3504, 3587
Zero-point energy: 104.9 kcal/mol
Entropy at 298.15 K (vibrations below 60 cm^-1 counted as 60): 410.4 J/(mol K)
Rotational constants (GHz): 1.545, 1.167, 0.788

N#Cc1ccc(/C=C/C=C/c2cccs2)cc1, C15H11NS:

Frequencies (harmonic, cm-1): 17, 28, 39, 55, 100, 106, 155, 172, 198, 223, 282, 310, 340, 406, 414, 456, 471, 509, 534, 554, 554, 584, 647, 658, 699, 709, 732, 748, 768, 811, 837, 845, 862, 863, 874, 893, 916, 946, 974, 987, 1007, 1036, 1064, 1099, 1130, 1166, 1196, 1213, 1228, 1237, 1248, 1276, 1311, 1322, 1331, 1338, 1358, 1400, 1443, 1471, 1544, 1558, 1601, 1649, 1660, 1673, 2278, 3141, 3146, 3151, 3159, 3184, 3196, 3210, 3210, 3212, 3227, 3255
Zero-point energy: 133.2 kcal/mol
Entropy at 298.15 K (vibrations below 60 cm^-1 counted as 60): 521.3 J/(mol K)
Rotational constants (GHz): 2.478, 0.106, 0.102